Computed vibrations (isolated molecules, harmonic)

C=C[C@H]1S[C@H]2CCCC[C@@]2(/N=C/c2ccccc2)[C@]1(S)/C=N/O, C18H22N2OS2:

Vibrational wavenumbers, cm⁻¹: 26, 32, 40, 57, 74, 90, 107, 112, 120, 149, 175, 185, 193, 208, 224, 230, 272, 278, 298, 315, 323, 337, 354, 368, 389, 404, 411, 415, 423, 458, 472, 499, 515, 559, 591, 626, 642, 650, 704, 706, 725, 764, 767, 794, 810, 838, 863, 867, 878, 908, 924, 928, 937, 940, 956, 968, 985, 994, 996, 997, 1003, 1013, 1016, 1020, 1046, 1053, 1065, 1094, 1099, 1117, 1123, 1148, 1162, 1174, 1180, 1190, 1209, 1232, 1243, 1247, 1272, 1287, 1302, 1314, 1329, 1331, 1348, 1351, 1354, 1369, 1386, 1395, 1401, 1402, 1430, 1461, 1469, 1486, 1488, 1494, 1505, 1530, 1629, 1651, 1680, 1686, 1700, 2697, 3028, 3029, 3040, 3044, 3057, 3071, 3072, 3083, 3091, 3098, 3129, 3142, 3148, 3170, 3185, 3190, 3196, 3206, 3211, 3238, 3843
Zero-point energy: 965 kJ/mol
Entropy at 298.15 K (vibrations below 60 cm^-1 counted as 60): 646.9 J/(mol K)
Rotational constants (GHz): 0.354, 0.154, 0.138

C=C[C@H]1S[C@H]2CCCC[C@@]2(/N=C/c2ccccc2)[C@@]1(S)/C=N\O, C18H22N2OS2:

Vibrational wavenumbers, cm⁻¹: 26, 35, 51, 75, 82, 107, 118, 131, 134, 144, 171, 201, 211, 219, 224, 237, 256, 266, 281, 306, 335, 350, 366, 379, 410, 412, 439, 459, 465, 482, 508, 519, 540, 560, 562, 626, 640, 649, 704, 718, 743, 767, 768, 816, 838, 840, 862, 863, 874, 879, 896, 911, 924, 937, 940, 948, 960, 978, 990, 996, 1012, 1015, 1017, 1023, 1037, 1046, 1063, 1091, 1098, 1104, 1107, 1133, 1162, 1174, 1179, 1190, 1205, 1229, 1245, 1246, 1280, 1302, 1320, 1329, 1332, 1335, 1346, 1349, 1350, 1369, 1380, 1391, 1395, 1402, 1403, 1441, 1480, 1486, 1488, 1494, 1505, 1531, 1629, 1651, 1682, 1694, 1701, 2702, 3024, 3024, 3036, 3061, 3066, 3067, 3070, 3073, 3082, 3088, 3129, 3149, 3169, 3185, 3186, 3195, 3197, 3204, 3211, 3242, 3836
Zero-point energy: 966 kJ/mol
Entropy at 298.15 K (vibrations below 60 cm^-1 counted as 60): 635.9 J/(mol K)
Rotational constants (GHz): 0.376, 0.157, 0.133